Bonds broken and formed (calculated, gas phase, 298.15 K, bond dissociation enthalpies in kJ/mol, from a machine-learned potential, ±2 kJ/mol)

COC(=O)C=CCF + CCl -> CC=CC(=O)OC + FCCl
Broken: C-C in COC(=O)C=CCF 435.5, C-Cl in CCl 349.7
Formed: C-C in CC=CC(=O)OC 435.2, C-Cl in FCCl 355.1
ΔH = 785.2 - 790.3 = -5.1 kJ/mol